Calculated enthalpies of isomers of C6H8O3 (isolated molecules, 298.15 K, from a machine-learned potential, ±0.8 kJ/mol):

isomer: enthalpy above the lowest of these (kJ/mol)
C=C[C@H]1C[C@H](O)OC1=O: 0.0
C=C[C@H]1C[C@@H](O)OC1=O: 4.7